**Calculated isomers (isolated molecules, 298.15 K)**

C6H8S (±0.17 kcal/mol):

| isomer | enthalpy above the lowest of these (kcal/mol) |
| --- | --- |
| C#C/C=C\CSC | 0.0 |
| C#C/C=C/CSC | 0.8 |

C13H19NS (±0.2 kcal/mol):

| isomer | enthalpy above the lowest of these (kcal/mol) |
| --- | --- |
| CS[C@@H]1CCC[C@@H](Cc2ccccc2)N1 | 0.0 |
| CS[C@@H]1CCC[C@H](Cc2ccccc2)N1 | 2.4 |

C11H19NO2S (±0.7 kcal/mol):

| isomer | enthalpy above the lowest of these (kcal/mol) |
| --- | --- |
| CC[C@@]12CCC[C@@H]([N+](=O)[O-])[C@@H]1CCCS2 | 51.0 |
| C=C(OC)[C@@H]1CCN(C)[C@@H]2COCS[C@H]21 | 42.1 |
| CO[C@@]1(NC(C)=O)CC[C@H]2CCC[C@@H]2S1 | 0.0 |
| O=[N+]([O-])[C@@H]1CCCC[C@@H]2CCSC[C@H]2C1 | 62.4 |
| O=C(N[C@@H]1CCCSC1)C1CCOCC1 | 2.1 |

C11H18O3S2 (±0.3 kcal/mol):

| isomer | enthalpy above the lowest of these (kcal/mol) |
| --- | --- |
| CCO[C@@]12CCCS[C@@]1(C(=O)OC)CCS2 | 3.8 |
| CCO[C@@]12CCCS[C@]1(C(=O)OC)CCS2 | 0.0 |

C5H5ClN2 (±0.4 kcal/mol):

| isomer | enthalpy above the lowest of these (kcal/mol) |
| --- | --- |
| N#CC/N=C/C=C\Cl | 33.5 |
| N#CCC[C@@H](Cl)C#N | 12.8 |
| Cc1ncncc1Cl | 0.0 |
| C#CC[C@@](N)(Cl)C#N | 46.6 |

C9H8F3NO (±0.2 kcal/mol):

| isomer | enthalpy above the lowest of these (kcal/mol) |
| --- | --- |
| O[C@@H]1N[C@H]1c1ccc(C(F)(F)F)cc1 | 0.7 |
| O[C@@H]1N[C@@H]1c1ccc(C(F)(F)F)cc1 | 0.0 |

C12H19F2N5O4S (±0.3 kcal/mol):

| isomer | enthalpy above the lowest of these (kcal/mol) |
| --- | --- |
| CCN(C)c1cc(S(N)(=O)=O)nc(C(F)(F)C/C(CCO)=N\O)n1 | 0.0 |
| CCN(C)c1cc(S(N)(=O)=O)nc(C(F)(F)C/C(CCO)=N/O)n1 | 3.2 |

C14H28N4O3 (±0.3 kcal/mol):

| isomer | enthalpy above the lowest of these (kcal/mol) |
| --- | --- |
| N[C@@]1(O)[C@H](CNCCO)[C@@H]1NC(=O)NC1CCCCCC1 | 0.0 |
| N[C@]1(O)[C@H](CNCCO)[C@@H]1NC(=O)NC1CCCCCC1 | 3.2 |
| N[C@@]1(O)[C@@H](CNCCO)[C@@H]1NC(=O)NC1CCCCCC1 | 2.7 |
| N[C@@]1(O)[C@H](CNCCO)[C@H]1NC(=O)NC1CCCCCC1 | 2.3 |